Conformers, computed (gas phase, atoms numbered as in the SMILES, hydrogens last, machine-learned potential, ±0.4 kJ/mol)

**NCNC(=O)[C@@H](N)Br**

conformer: shape | ΔE (kJ/mol)
- 1: H9-N1-C2-N3 -168°; N1-C2-N3-C4 -84°; C2-N3-C4-O5 -12°; N3-C4-C6-N7 155°; C4-C6-N7-H15 170° | 0.00
- 2: H9-N1-C2-N3 61°; N1-C2-N3-C4 94°; C2-N3-C4-O5 -166°; N3-C4-C6-N7 155°; C4-C6-N7-H15 170° | 4.64
- 3: H9-N1-C2-N3 57°; N1-C2-N3-C4 69°; C2-N3-C4-O5 -1°; N3-C4-C6-N7 11°; C4-C6-N7-H15 -166° | 5.14
- 4: H9-N1-C2-N3 56°; N1-C2-N3-C4 66°; C2-N3-C4-O5 8°; N3-C4-C6-N7 -26°; C4-C6-N7-H15 -68° | 12.02
- 5: H9-N1-C2-N3 162°; N1-C2-N3-C4 150°; C2-N3-C4-O5 -1°; N3-C4-C6-N7 10°; C4-C6-N7-H15 72° | 13.41

**NCNC(=O)[C@@H](N)C(=O)O**

- 1: H11-N1-C2-N3 58°; N1-C2-N3-C4 70°; C2-N3-C4-O5 3°; N3-C4-C6-N7 2°; C4-C6-N7-H17 -113°; hydrogen bond N3-H···N7 2.15 Å; hydrogen bond N7-H···O9 2.13 Å; hydrogen bond O10-H···O5 1.75 Å | 0.00
- 2: H11-N1-C2-N3 -62°; N1-C2-N3-C4 71°; C2-N3-C4-O5 -2°; N3-C4-C6-N7 -169°; C4-C6-N7-H17 -7°; hydrogen bond N3-H···O9 2.07 Å; hydrogen bond N7-H···O5 2.07 Å; hydrogen bond O10-H···N7 1.86 Å | 1.72
- 3: H11-N1-C2-N3 75°; N1-C2-N3-C4 -76°; C2-N3-C4-O5 -3°; N3-C4-C6-N7 0°; C4-C6-N7-H17 127°; hydrogen bond N3-H···N7 2.16 Å; hydrogen bond N7-H···O9 2.14 Å; hydrogen bond O10-H···O5 1.76 Å | 6.92
- 4: H11-N1-C2-N3 77°; N1-C2-N3-C4 -120°; C2-N3-C4-O5 -2°; N3-C4-C6-N7 0°; C4-C6-N7-H17 -114°; hydrogen bond N3-H···N7 2.14 Å; hydrogen bond N7-H···O9 2.14 Å; hydrogen bond O10-H···O5 1.75 Å | 7.64
- 5: H11-N1-C2-N3 167°; N1-C2-N3-C4 74°; C2-N3-C4-O5 3°; N3-C4-C6-N7 -166°; C4-C6-N7-H17 -128°; hydrogen bond N3-H···O9 2.10 Å; hydrogen bond N7-H···O5 2.07 Å; hydrogen bond O10-H···N7 1.87 Å | 9.28

**NCNC(=O)[C@@H](N)C(F)(F)F**

- 1: H12-N1-C2-N3 58°; N1-C2-N3-C4 70°; C2-N3-C4-O5 -1°; N3-C4-C6-N7 19°; C4-C6-N7-H18 -166° | 0.00
- 2: H12-N1-C2-N3 57°; N1-C2-N3-C4 67°; C2-N3-C4-O5 6°; N3-C4-C6-N7 -23°; C4-C6-N7-H18 174° | 0.90
- 3: H12-N1-C2-N3 -74°; N1-C2-N3-C4 75°; C2-N3-C4-O5 7°; N3-C4-C6-N7 31°; C4-C6-N7-H18 72° | 5.52
- 4: H12-N1-C2-N3 -73°; N1-C2-N3-C4 75°; C2-N3-C4-O5 8°; N3-C4-C6-N7 -19°; C4-C6-N7-H18 174° | 8.85

**NCNC(=O)[C@@H](N)C(N)=O**

- 1: H11-N1-C2-N3 57°; N1-C2-N3-C4 69°; C2-N3-C4-O5 1°; N3-C4-C6-N7 -4°; C4-C6-N7-H17 130°; hydrogen bond N3-H···N7 2.12 Å; hydrogen bond N7-H···O10 2.06 Å; hydrogen bond N9-H···O5 2.01 Å | 0.00
- 2: H11-N1-C2-N3 -57°; N1-C2-N3-C4 -68°; C2-N3-C4-O5 -5°; N3-C4-C6-N7 -174°; C4-C6-N7-H17 -124°; hydrogen bond N3-H···O10 2.01 Å; hydrogen bond N7-H···O5 2.06 Å | 0.76
- 3: H11-N1-C2-N3 57°; N1-C2-N3-C4 70°; C2-N3-C4-O5 -2°; N3-C4-C6-N7 -168°; C4-C6-N7-H17 -129°; hydrogen bond N3-H···O10 2.01 Å; hydrogen bond N7-H···O5 2.06 Å | 1.88
- 4: H11-N1-C2-N3 -170°; N1-C2-N3-C4 -76°; C2-N3-C4-O5 -4°; N3-C4-C6-N7 -7°; C4-C6-N7-H17 -114°; hydrogen bond N3-H···N7 2.13 Å; hydrogen bond N7-H···O10 2.07 Å; hydrogen bond N9-H···O5 2.02 Å | 6.76
- 5: H11-N1-C2-N3 -74°; N1-C2-N3-C4 75°; C2-N3-C4-O5 5°; N3-C4-C6-N7 -1°; C4-C6-N7-H17 132°; hydrogen bond N3-H···N7 2.13 Å; hydrogen bond N7-H···O10 2.06 Å; hydrogen bond N9-H···O5 1.99 Å | 7.84